# Tautomers (computed, gas phase, 298.15 K, machine-learned potential, ±1.5 kJ/mol)

| tautomer A | tautomer B | ΔH (A to B) (kJ/mol) | ΔG (A to B) (kJ/mol) | B at equilibrium (%) |
| --- | --- | --- | --- | --- |
| N=C1CC(O)OC1O | NC1CC(O)OC1=O | -78.7 | -76.0 | >99 |
| NC1=C(O)OC(O)C1 | NC1CC(O)OC1=O | -106.3 | -100.4 | >99 |
| NC1=CC(O)OC1O | NC1CC(O)OC1=O | -79.6 | -75.4 | >99 |